Calculated positions (Å), relaxed molecules. Atoms in no particular order

atom x y z
C1 -0.964 0.611 -3.419
C2 0.569 -0.292 2.149
C3 1.816 0.358 2.429
H4 -1.690 1.817 -1.808
H5 2.839 -0.786 3.972
C6 3.345 1.901 2.182
C7 -2.532 -0.073 -0.012
H8 4.755 1.154 3.657
C9 -0.776 -0.684 -3.879
H10 -0.157 1.011 0.650
C11 -1.933 -0.272 -1.382
H12 -3.480 -0.599 0.082
C13 -1.156 -1.779 -3.112
C14 -1.731 -1.565 -1.867
C15 2.822 0.056 3.302
C16 3.818 1.063 3.139
C17 -1.592 -0.623 1.045
H18 -2.696 0.991 0.167
H19 -2.022 -2.412 -1.260
Cl20 -0.059 -0.941 -5.434
H21 -0.663 1.449 -4.031
H22 3.735 2.793 1.727
C23 -1.541 0.807 -2.169
O24 -1.857 -1.639 1.659
H25 -1.002 -2.779 -3.489
H26 0.353 -1.188 2.717
C27 -0.333 0.126 1.246
O28 2.130 1.492 1.737

Bonds of each atom but hydrogen, with their lengths:
C1: C9 1.387, H21 1.080, C23 1.391
C2: C3 1.434, H26 1.083, C27 1.343
C3: C2 1.434, C15 1.366, O28 1.365
C6: C16 1.357, H22 1.075, O28 1.357
C7: C11 1.508, H12 1.088, C17 1.518, H18 1.091
C9: C1 1.387, C13 1.390, Cl20 1.732
C11: C7 1.508, C14 1.396, C23 1.392
C13: C9 1.390, C14 1.388, H25 1.080
C14: C11 1.396, C13 1.388, H19 1.082
C15: C3 1.366, H5 1.076, C16 1.426
C16: C6 1.357, H8 1.075, C15 1.426
C17: C7 1.518, O24 1.216, C27 1.479
Cl20: C9 1.732
C23: C1 1.391, H4 1.083, C11 1.392
O24: C17 1.216
C27: C2 1.343, H10 1.081, C17 1.479
O28: C3 1.365, C6 1.357

Double bonds: C2=C27, C17=O24
Aromatic bonds: C1:C9, C1:C23, C3:C15, C3:O28, C6:C16, C6:O28, C9:C13, C11:C14, C11:C23, C13:C14, C15:C16

SMILES: O=C(/C=C/c1ccco1)Cc1ccc(Cl)cc1

Atoms in the order of the SMILES: O24, C17, C27, C2, C3, C15, C16, C6, O28, C7, C11, C23, C1, C9, Cl20, C13, C14

---

atom x y z
C1 -0.665 -1.514 0.057
O2 -2.646 0.652 0.970
H3 0.329 1.138 0.206
C4 1.711 -0.003 -2.003
H5 0.472 -2.360 2.348
C6 -0.229 0.791 1.079
C7 -0.145 -0.700 1.209
O8 -1.649 2.646 0.778
H9 0.053 1.040 -2.480
H10 1.636 -1.895 -1.034
H11 0.720 -0.706 3.134
O12 -0.254 -0.983 -1.199
C13 0.379 -1.284 2.285
H14 2.773 -0.044 -2.191
H15 -2.578 2.899 0.706
H16 1.440 1.621 -3.185
C17 -1.637 1.306 0.940
H18 -1.752 -1.487 0.037
C19 1.109 -1.017 -1.381
N20 1.048 1.172 -2.375
H21 0.216 1.280 1.946
H22 -0.331 -2.551 0.153

Bonds of each atom but hydrogen, with their lengths:
C1: C7 1.503, O12 1.424, H18 1.088, H22 1.094
O2: C17 1.203
C4: H14 1.079, C19 1.333, N20 1.399
C6: H3 1.093, C7 1.499, C17 1.506, H21 1.090
C7: C1 1.503, C6 1.499, C13 1.332
O8: H15 0.966, C17 1.350
O12: C1 1.424, C19 1.376
C13: H5 1.082, C7 1.332, H11 1.082
C17: O2 1.203, C6 1.506, O8 1.350
C19: C4 1.333, H10 1.081, O12 1.376
N20: C4 1.399, H9 1.009, H16 1.006

Double bonds: O2=C17, C4=C19, C7=C13

SMILES: C=C(CO/C=C\N)CC(=O)O

Atoms in the order of the SMILES: C13, C7, C1, O12, C19, C4, N20, C6, C17, O2, O8

---

atom x y z
H1 1.767 -0.275 1.514
O2 -1.518 -0.198 -1.362
C3 -0.704 -0.895 1.164
H4 -0.137 1.390 -2.689
H5 -0.610 -2.335 -0.687
C6 -0.566 0.448 -0.961
C7 -0.108 0.334 0.498
N8 0.102 1.343 -1.715
H9 -0.498 1.233 0.995
H10 -0.463 -0.896 2.226
O11 2.154 1.117 0.126
H12 0.993 1.689 -1.392
H13 -1.783 -0.901 1.056
C14 1.393 0.388 0.717
S15 -0.022 -2.443 0.510

Bonds of each atom but hydrogen, with their lengths:
O2: C6 1.218
C3: C7 1.520, H10 1.089, H13 1.084, S15 1.814
C6: O2 1.218, C7 1.533, N8 1.348
C7: C3 1.520, C6 1.533, H9 1.099, C14 1.518
N8: H4 1.004, C6 1.348, H12 1.009
O11: C14 1.208
C14: H1 1.102, C7 1.518, O11 1.208
S15: C3 1.814, H5 1.338

Double bonds: O2=C6, O11=C14

SMILES: NC(=O)[C@H](C=O)CS

Atoms in the order of the SMILES: N8, C6, O2, C7, C14, O11, C3, S15